Molecules relaxed and distorted: calculated positions (Å); atoms in the order of the SMILES, hydrogens last

C=C[C@@H](O)C[C@@H](C=C)C(=O)OC

Relaxed:
atom,x (Å),y (Å),z (Å)
C1,1.273,3.503,1.387
C2,0.624,3.029,0.328
C3,0.666,1.596,-0.124
O4,1.494,0.788,0.688
C5,-0.755,1.042,-0.230
C6,-0.830,-0.446,-0.591
C7,0.088,-0.825,-1.720
C8,-0.338,-1.114,-2.947
C9,-0.604,-1.320,0.631
O10,-0.499,-0.927,1.771
O11,-0.576,-2.614,0.304
C12,-0.394,-3.509,1.407
H13,1.901,2.858,1.985
H14,1.197,4.544,1.669
H15,0.007,3.689,-0.273
H16,1.122,1.569,-1.118
H17,0.973,0.499,1.444
H18,-1.276,1.206,0.715
H19,-1.282,1.609,-0.999
H20,-1.853,-0.670,-0.905
H21,1.149,-0.823,-1.496
H22,-1.393,-1.123,-3.189
H23,0.357,-1.354,-3.739
H24,-1.211,-3.405,2.115
H25,-0.383,-4.502,0.974
H26,0.545,-3.296,1.910

1.126 eV higher:
atom,x (Å),y (Å),z (Å)
C1,1.271,3.485,1.308
C2,0.541,2.994,0.293
C3,0.669,1.586,-0.159
O4,1.500,0.757,0.655
C5,-0.643,1.066,-0.219
C6,-0.848,-0.420,-0.569
C7,0.084,-0.783,-1.704
C8,-0.367,-1.112,-2.942
C9,-0.593,-1.327,0.570
O10,-0.505,-0.945,1.714
O11,-0.567,-2.691,0.313
C12,-0.368,-3.497,1.473
H13,1.860,2.853,1.980
H14,1.193,4.542,1.656
H15,-0.006,3.640,-0.346
H16,1.162,1.578,-1.055
H17,0.972,0.457,1.419
H18,-1.271,1.280,0.753
H19,-1.191,1.609,-1.041
H20,-1.861,-0.633,-0.908
H21,1.217,-0.815,-1.474
H22,-1.414,-1.140,-3.149
H23,0.283,-1.346,-3.741
H24,-1.227,-3.371,2.015
H25,-0.299,-4.503,0.976
H26,0.556,-3.190,1.958

COc1ccc([C@@H]2NC(=O)[C@@H]2C(F)(F)F)cc1

8.957 eV higher:
atom,x (Å),y (Å),z (Å)
C1,3.589,2.725,-0.257
O2,3.482,1.195,-0.468
C3,2.345,0.764,-0.637
C4,1.002,1.538,-0.454
C5,-0.240,0.838,-0.421
C6,-0.196,-0.472,-0.677
C7,-1.534,-1.144,-0.526
N8,-2.837,-0.271,-0.791
C9,-3.388,-0.882,0.236
O10,-4.523,-0.585,0.751
C11,-2.259,-1.703,0.698
C12,-1.553,-1.201,1.919
F13,-1.549,-0.022,2.113
F14,-0.563,-1.919,1.968
F15,-2.266,-1.750,3.159
C16,0.757,-1.335,-0.835
C17,2.101,-0.651,-0.774
H18,4.500,3.102,-0.422
H19,3.115,2.973,0.806
H20,3.160,3.158,-1.055
H21,1.050,2.363,-0.291
H22,-1.149,1.475,-0.199
H23,-1.362,-2.077,-1.126
H24,-3.031,-0.078,-1.640
H25,-2.454,-2.753,0.886
H26,0.848,-2.190,-1.080
H27,3.061,-1.226,-0.804

Relaxed:
atom,x (Å),y (Å),z (Å)
C1,3.559,2.719,-0.317
O2,3.460,1.325,-0.541
C3,2.213,0.789,-0.547
C4,1.041,1.518,-0.363
C5,-0.188,0.861,-0.388
C6,-0.266,-0.509,-0.597
C7,-1.573,-1.243,-0.615
N8,-2.772,-0.433,-0.843
C9,-3.454,-0.844,0.268
O10,-4.556,-0.628,0.685
C11,-2.256,-1.710,0.717
C12,-1.629,-1.339,2.032
F13,-1.486,-0.020,2.179
F14,-0.418,-1.893,2.166
F15,-2.382,-1.776,3.044
C16,0.920,-1.224,-0.792
C17,2.146,-0.589,-0.763
H18,4.618,2.950,-0.342
H19,3.150,2.991,0.658
H20,3.044,3.281,-1.097
H21,1.066,2.584,-0.199
H22,-1.093,1.430,-0.233
H23,-1.503,-2.086,-1.305
H24,-3.098,0.045,-1.667
H25,-2.487,-2.772,0.740
H26,0.879,-2.291,-0.965
H27,3.065,-1.136,-0.911

COC/C=C/C=C/C=C/CC#N

1.701 eV higher:
atom,x (Å),y (Å),z (Å)
C1,1.097,-3.993,-1.203
O2,0.861,-3.316,-2.315
C3,-0.597,-3.017,-2.554
C4,-0.989,-1.833,-1.595
C5,-0.134,-0.944,-1.024
C6,-0.522,0.232,-0.226
C7,0.287,1.040,0.461
C8,-0.088,2.138,1.170
C9,0.720,3.028,1.747
C10,0.250,4.181,2.551
C11,-1.137,4.388,2.650
N12,-2.330,4.518,2.690
H13,0.605,-5.031,-1.204
H14,0.912,-3.474,-0.336
H15,2.303,-4.176,-1.189
H16,-0.783,-2.758,-3.577
H17,-1.167,-3.830,-2.214
H18,-2.009,-1.572,-1.583
H19,0.949,-1.060,-1.143
H20,-1.651,0.362,-0.141
H21,1.364,0.840,0.276
H22,-1.270,2.305,1.243
H23,1.838,2.885,1.647
H24,0.719,5.165,2.115
H25,0.650,4.111,3.578

Relaxed:
atom,x (Å),y (Å),z (Å)
C1,1.136,-4.022,-1.211
O2,0.836,-3.274,-2.372
C3,-0.535,-2.969,-2.470
C4,-0.957,-1.795,-1.636
C5,-0.109,-0.956,-1.029
C6,-0.540,0.180,-0.243
C7,0.308,1.025,0.376
C8,-0.136,2.161,1.155
C9,0.703,3.004,1.771
C10,0.290,4.198,2.587
C11,-1.160,4.372,2.663
N12,-2.308,4.494,2.710
H13,0.628,-4.991,-1.234
H14,0.845,-3.492,-0.301
H15,2.210,-4.184,-1.205
H16,-0.731,-2.757,-3.523
H17,-1.138,-3.846,-2.202
H18,-2.028,-1.629,-1.553
H19,0.957,-1.126,-1.126
H20,-1.608,0.350,-0.156
H21,1.376,0.861,0.293
H22,-1.206,2.321,1.233
H23,1.773,2.849,1.696
H24,0.719,5.110,2.170
H25,0.675,4.114,3.606

CN(C)CC(=O)OCc1ccc(F)cc1

Relaxed:
atom,x (Å),y (Å),z (Å)
C1,0.561,1.429,1.677
N2,1.933,1.607,1.230
C3,2.003,2.539,0.117
C4,2.599,0.341,0.966
C5,1.893,-0.483,-0.097
O6,1.897,-0.228,-1.277
O7,1.201,-1.502,0.447
C8,0.364,-2.244,-0.468
C9,-0.965,-1.569,-0.638
C10,-1.199,-0.709,-1.708
C11,-2.419,-0.055,-1.839
C12,-3.391,-0.274,-0.881
F13,-4.571,0.355,-0.999
C14,-3.194,-1.121,0.196
C15,-1.970,-1.768,0.308
H16,0.535,0.737,2.517
H17,0.170,2.391,2.006
H18,-0.104,1.042,0.891
H19,1.632,3.506,0.453
H20,1.414,2.220,-0.753
H21,3.039,2.654,-0.196
H22,3.608,0.547,0.614
H23,2.645,-0.231,1.890
H24,0.253,-3.218,0.001
H25,0.881,-2.346,-1.418
H26,-0.415,-0.540,-2.433
H27,-2.619,0.613,-2.664
H28,-3.984,-1.264,0.917
H29,-1.795,-2.433,1.143

0.729 eV higher:
atom,x (Å),y (Å),z (Å)
C1,0.583,1.412,1.641
N2,1.938,1.609,1.213
C3,1.986,2.544,0.142
C4,2.608,0.331,0.973
C5,1.921,-0.485,-0.113
O6,1.916,-0.240,-1.254
O7,1.221,-1.480,0.456
C8,0.320,-2.243,-0.479
C9,-0.994,-1.599,-0.603
C10,-1.211,-0.743,-1.709
C11,-2.401,-0.049,-1.863
C12,-3.440,-0.289,-0.843
F13,-4.608,0.368,-0.991
C14,-3.219,-1.132,0.160
C15,-1.960,-1.798,0.357
H16,0.561,0.775,2.506
H17,0.151,2.383,2.017
H18,-0.082,1.063,0.890
H19,1.619,3.515,0.436
H20,1.374,2.210,-0.729
H21,3.021,2.630,-0.203
H22,3.647,0.531,0.599
H23,2.614,-0.244,1.880
H24,0.208,-3.198,-0.034
H25,0.860,-2.324,-1.419
H26,-0.420,-0.531,-2.434
H27,-2.596,0.610,-2.668
H28,-4.012,-1.292,0.932
H29,-1.773,-2.390,1.156

COC[C@@H](O)/C=C/Cl

0.958 eV higher:
atom,x (Å),y (Å),z (Å)
C1,-2.655,0.838,-0.885
O2,-1.770,0.356,0.112
C3,-0.321,0.533,-0.289
C4,0.468,-0.149,0.869
O5,0.147,-1.477,1.077
C6,1.852,-0.119,0.487
C7,2.622,-1.147,0.327
Cl8,4.331,-1.041,-0.091
H9,-3.595,0.803,-0.410
H10,-2.429,1.909,-1.093
H11,-2.448,0.312,-1.843
H12,-0.071,1.522,-0.451
H13,-0.247,-0.087,-1.240
H14,0.284,0.406,1.678
H15,-0.835,-1.467,1.064
H16,2.372,0.900,0.295
H17,2.293,-2.172,0.366

Relaxed:
atom,x (Å),y (Å),z (Å)
C1,-2.610,0.855,-0.862
O2,-1.718,0.383,0.125
C3,-0.372,0.502,-0.278
C4,0.468,-0.141,0.810
O5,0.083,-1.487,0.984
C6,1.920,-0.068,0.468
C7,2.671,-1.150,0.299
Cl8,4.349,-1.051,-0.096
H9,-3.616,0.725,-0.476
H10,-2.437,1.914,-1.070
H11,-2.500,0.289,-1.791
H12,-0.096,1.556,-0.405
H13,-0.207,-0.024,-1.225
H14,0.295,0.420,1.737
H15,-0.878,-1.487,1.011
H16,2.354,0.918,0.363
H17,2.295,-2.154,0.405

C=C(C)[C@@H]1O[C@H]1C(C)(C)C

4.790 eV higher:
atom,x (Å),y (Å),z (Å)
C1,1.865,2.585,1.241
C2,0.942,1.590,1.568
C3,-0.069,1.832,2.741
C4,0.844,0.236,0.934
O5,1.704,0.015,-0.293
C6,0.355,0.162,-0.417
C7,-0.430,-0.962,-0.972
C8,-0.123,-2.320,-0.367
C9,0.100,-1.043,-2.475
C10,-1.838,-0.655,-1.123
H11,2.590,2.352,0.458
H12,1.911,3.331,1.702
H13,-1.017,1.774,2.280
H14,0.047,2.828,3.078
H15,0.069,1.166,3.397
H16,0.646,-0.487,1.562
H17,0.156,1.073,-0.922
H18,-0.495,-3.138,-0.846
H19,0.794,-2.423,-0.283
H20,-0.691,-2.265,0.648
H21,1.046,-1.450,-2.602
H22,-0.180,-0.293,-3.007
H23,-0.509,-1.871,-3.011
H24,-2.301,-0.589,0.000
H25,-2.154,0.366,-1.634
H26,-2.550,-1.544,-1.524

Relaxed:
atom,x (Å),y (Å),z (Å)
C1,1.843,2.470,1.210
C2,0.913,1.587,1.573
C3,-0.079,1.824,2.671
C4,0.785,0.277,0.886
O5,1.677,0.006,-0.196
C6,0.291,0.186,-0.496
C7,-0.458,-0.989,-1.084
C8,-0.199,-2.276,-0.310
C9,0.017,-1.156,-2.527
C10,-1.948,-0.653,-1.061
H11,2.539,2.239,0.416
H12,1.920,3.429,1.703
H13,-1.101,1.748,2.296
H14,0.055,2.809,3.111
H15,0.030,1.077,3.459
H16,0.614,-0.576,1.537
H17,0.088,1.137,-0.983
H18,-0.637,-3.120,-0.844
H19,0.870,-2.457,-0.204
H20,-0.650,-2.245,0.683
H21,1.082,-1.386,-2.553
H22,-0.148,-0.243,-3.100
H23,-0.524,-1.967,-3.016
H24,-2.300,-0.510,-0.039
H25,-2.154,0.256,-1.626
H26,-2.524,-1.464,-1.508